Enthalpies of isomers (computed, gas phase, 298.15 K)

C13H23NS2 (±0.3 kcal/mol):

isomer	ΔH relative to the lowest isomer listed (kcal/mol)
CC(C)[C@H]1SCC[C@@H](/C=N/C2CCCC2)S1	0.0
CC(C)[C@H]1SCC[C@H](/C=N/C2CCCC2)S1	1.3
CC(C)[C@H]1SCC[C@@H](/C=N\C2CCCC2)S1	3.6
CC(C)[C@H]1SCC[C@H](/C=N\C2CCCC2)S1	4.9

C14H16N4O2S (±0.3 kcal/mol):

isomer	ΔH relative to the lowest isomer listed (kcal/mol)
C[C@]1(CSc2cc3cnncc3cn2)C[C@@H](/C=N/O)CO1	0.0
C[C@]1(CSc2cc3cnncc3cn2)C[C@H](/C=N\O)CO1	0.7
C[C@]1(CSc2cc3cnncc3cn2)C[C@@H](/C=N\O)CO1	0.8
C[C@]1(CSc2cc3cnncc3cn2)C[C@H](/C=N/O)CO1	0.9

C15H27N (±0.3 kcal/mol):

isomer	ΔH relative to the lowest isomer listed (kcal/mol)
C1CCC(CC[C@]23CCC[C@H]2CCN3)CC1	0.0
C1CCC(CC[C@]23CCC[C@@H]2CCN3)CC1	12.6

C14H24BNO5S (±0.3 kcal/mol):

isomer	ΔH relative to the lowest isomer listed (kcal/mol)
O=C(O)[C@]12CC[C@H]1N[C@](B(O)O)([C@H](O)[C@H]1CCCSCC1)C2	0.0
O=C(O)[C@]12CC[C@H]1N[C@@](B(O)O)([C@H](O)[C@H]1CCCSCC1)C2	1.5
O=C(O)[C@]12CC[C@H]1N[C@](B(O)O)([C@@H](O)[C@@H]1CCCSCC1)C2	1.9
O=C(O)[C@]12CC[C@H]1N[C@](B(O)O)([C@@H](O)[C@H]1CCCSCC1)C2	2.1

C14H18N4OS (±0.3 kcal/mol):

isomer	ΔH relative to the lowest isomer listed (kcal/mol)
S[C@H]1CCCc2cnccc2[C@H]1CCCc1nnon1	0.0
S[C@H]1CCCc2cnccc2[C@@H]1CCCc1nnon1	2.2

C10H10O4 (±0.6 kcal/mol):

isomer	ΔH relative to the lowest isomer listed (kcal/mol)
O=C(O)CCc1cccc(C(=O)O)c1	0.0
Cc1ccc(C(C(=O)O)C(=O)O)cc1	5.6
COC(=O)c1cccc(CC(=O)O)c1	12.2
CC(=O)c1cccc(C(=O)O)c1CO	22.5
O=C(O)[C@H]1CC[C@H](c2ccco2)C1=O	34.0
CC(=O)[C@H]1C(=O)OC[C@@H]1c1ccco1	41.1
C=C[C@H](C=O)OC(=O)Cc1ccco1	67.1
CC(=O)OOC(=O)Cc1ccccc1	74.2